# Isomers, calculated (isolated molecules, 298.15 K)

## C10H12F3OP (±0.03 eV)

isomer	ΔH relative to the lowest isomer listed (eV)
CP(C)(=O)Cc1ccc(C(F)(F)F)cc1	0.000
Cc1cc(C(F)(F)F)cc(O)c1P(C)C	1.498

## C8H10O3 (±0.009 eV)

isomer	ΔH relative to the lowest isomer listed (eV)
C=C/C=C/C(=O)CC(=O)OC	0.000
C=C/C=C\C(=O)CC(=O)OC	0.099

## C9H9NO3 (±0.01 eV)

isomer	ΔH relative to the lowest isomer listed (eV)
O=C(O)c1ccccc1C/C=N\O	0.000
O=C(O)c1ccccc1C/C=N/O	0.000

## C7H12N4O (±0.01 eV)

isomer	ΔH relative to the lowest isomer listed (eV)
N#C[C@]1(/C=N/O)CCCN[C@@H]1N	0.000
N#C[C@]1(/C=N/O)CCCN[C@H]1N	0.048
N#C[C@]1(/C=N\O)CCCN[C@@H]1N	0.056
N#C[C@]1(/C=N\O)CCCN[C@H]1N	0.074

## C10H18O2S (±0.01 eV)

isomer	ΔH relative to the lowest isomer listed (eV)
CS(=O)(=O)[C@H]1CC[C@@H](C2CCC2)C1	0.000
CS(=O)(=O)[C@H]1CC[C@H](C2CCC2)C1	0.002

## C4H5F3N2O2 (±0.02 eV)

isomer	ΔH relative to the lowest isomer listed (eV)
CC(=O)NC(=O)NC(F)(F)F	0.000
N[C@H]1C(=O)N[C@H]1OC(F)(F)F	1.652
N[C@H]1NC(=O)[C@H]1OC(F)(F)F	1.735

## C9H10FN (±0.009 eV)

isomer	ΔH relative to the lowest isomer listed (eV)
C/C(=C/CF)c1ccncc1	0.000
C/C(=C\CF)c1ccncc1	0.036

## C5H10N2O4 (±0.009 eV)

isomer	ΔH relative to the lowest isomer listed (eV)
NC(=O)[C@H]1C[C@@H](NO)OCO1	0.000
NC(=O)[C@H]1C[C@H](NO)OCO1	0.014